Deprotonation enthalpies (calculated, gas phase, 298.15 K, ±0.5 kcal/mol)

**CC(C)(C)C(O)C(=O)OCCl**

{"ion_formed": "CC(C)(C)C([O-])C(=O)OCCl", "atom": "O", "deprotonation_enthalpy_kcal_per_mol": 357.3}
{"ion_formed": "CC(C)(C)[C-](O)C(=O)OCCl", "atom": "C", "deprotonation_enthalpy_kcal_per_mol": 359.3}

**OOCCS**

{"ion_formed": "OOCC[S-]", "atom": "S", "deprotonation_enthalpy_kcal_per_mol": 340.7}

**CC(C)(C)CC(O)CS(C)(=O)=O**

{"ion_formed": "CC(C)(C)CC([O-])CS(C)(=O)=O", "atom": "O", "deprotonation_enthalpy_kcal_per_mol": 352.9}
{"ion_formed": "[CH2-]S(=O)(=O)CC(O)CC(C)(C)C", "atom": "C", "deprotonation_enthalpy_kcal_per_mol": 358.3}
{"ion_formed": "CC(C)(C)CC(O)[CH-]S(C)(=O)=O", "atom": "C", "deprotonation_enthalpy_kcal_per_mol": 359.3}

**OB(O)COCOc1ccccc1**

{"ion_formed": "[O-]B(O)COCOc1ccccc1", "atom": "O", "deprotonation_enthalpy_kcal_per_mol": 349.1}

**C#CC1COC(C#C)C1**

{"ion_formed": "[C-]#CC1CC(C#C)CO1", "atom": "C", "deprotonation_enthalpy_kcal_per_mol": 370.6}
{"ion_formed": "[C-]#CC1COC(C#C)C1", "atom": "C", "deprotonation_enthalpy_kcal_per_mol": 373.5}

**CC(C)C(C)CS(C)(=O)=O**

{"ion_formed": "[CH2-]S(=O)(=O)CC(C)C(C)C", "atom": "C", "deprotonation_enthalpy_kcal_per_mol": 365.9}
{"ion_formed": "CC(C)C(C)[CH-]S(C)(=O)=O", "atom": "C", "deprotonation_enthalpy_kcal_per_mol": 366.3}